**Computed reaction thermochemistry (isolated molecules, 298.15 K, ±3 kJ/mol)**

reaction	type	ΔH (kJ/mol)	ΔG (kJ/mol)
C=CC1CCC(Br)CC1 + BrBr -> BrCC(Br)C1CCC(Br)CC1	addition of bromine to the C=C bond	-124	-74
C=CC1CCC(Br)CC1 -> C=CC1CC=CCC1 + Br	loss of hydrogen bromide	77	31